**Electron affinities of radicals (computed, gas phase, 298.15 K, ±0.5 kcal/mol)**

radical: anion | electron affinity (kcal/mol)
COC(=O)[CH]CCSC: COC(=O)[CH-]CCSC | 41.2
COCCC[CH]C=O: COCCC[CH-]C=O | 43.0
COCCCCCC[O]: COCCCCCC[O-] | 43.1